**Calculated electron affinities of radicals (isolated molecules, 298.15 K, machine-learned potential, ±2 kJ/mol)**

| radical | anion | electron affinity (kJ/mol) |
| --- | --- | --- |
| COC(C)=NCB([O])O | COC(C)=NCB([O-])O | 305.6 |